# Bond dissociation enthalpies, calculated (isolated molecules, 298.15 K, ±0.4 kcal/mol)

## CC(=O)C=CCCl

bond	radicals formed	bond dissociation enthalpy (kcal/mol)
C-Cl	[CH2]C=CC(C)=O + chlorine atom, [Cl]	66.0
C-H	CC(=O)C=C[CH]Cl + hydrogen atom, [H]	80.7
C-C	methyl radical, [CH3] + O=[C]C=CCCl	84.7
C-H	[CH2]C(=O)C=CCCl + hydrogen atom, [H]	95.8
C-C	acetyl radical, C[C]=O + [CH]=CCCl	96.1
C-C	[CH]=CC(C)=O + [CH2]Cl	98.6
C-H	CC(=O)C=[C]CCl + hydrogen atom, [H]	107.8
C-H	CC(=O)[C]=CCCl + hydrogen atom, [H]	110.0

## COC1SCCC1N

bond	radicals formed	bond dissociation enthalpy (kcal/mol)
C-O	methyl radical, [CH3] + NC1CCSC1[O]	80.1
C-O	methoxy radical, C[O] + NC1[CH]SCC1	81.1
C-N	COC1[CH]CCS1 + amino radical, [NH2]	87.0
C-H	COC1SCC[C]1N + hydrogen atom, [H]	92.0
C-H	COC1S[CH]CC1N + hydrogen atom, [H]	92.2
C-H	CO[C]1SCCC1N + hydrogen atom, [H]	93.4
C-H	[CH2]OC1SCCC1N + hydrogen atom, [H]	97.6
C-H	COC1SC[CH]C1N + hydrogen atom, [H]	99.0
N-H	COC1SCCC1[NH] + hydrogen atom, [H]	101.3